## Calculated conformers (isolated molecules, atoms numbered as in the SMILES, hydrogens last, ±0.4 kJ/mol)

### CP(C)CC(=O)/N=C\C#N

conformer	shape	energy above the lowest (kJ/mol)
1	C1-P2-C4-C5 176°; P2-C4-C5-O6 -104°; C4-C5-N7-C8 -110°	0.00
2	C1-P2-C4-C5 58°; P2-C4-C5-O6 -78°; C4-C5-N7-C8 113°	1.52
3	C1-P2-C4-C5 -73°; P2-C4-C5-O6 88°; C4-C5-N7-C8 -111°	6.59

### CC(=O)CC[SiH2]CC(=O)O

conformer	shape	energy above the lowest (kJ/mol)
1	C1-C2-C4-C5 -173°; C2-C4-C5-Si6 79°; C4-C5-Si6-C7 -53°; C5-Si6-C7-C8 86°; Si6-C7-C8-O9 -58°	0.00
2	C1-C2-C4-C5 -175°; C2-C4-C5-Si6 68°; C4-C5-Si6-C7 -89°; C5-Si6-C7-C8 -52°; Si6-C7-C8-O9 -96°; hydrogen bond O10-H···O3 1.84 Å	5.50
3	C1-C2-C4-C5 -180°; C2-C4-C5-Si6 72°; C4-C5-Si6-C7 -84°; C5-Si6-C7-C8 -57°; Si6-C7-C8-O9 -96°; hydrogen bond O10-H···O3 1.82 Å	5.72
4	C1-C2-C4-C5 175°; C2-C4-C5-Si6 -80°; C4-C5-Si6-C7 56°; C5-Si6-C7-C8 -97°; Si6-C7-C8-O9 -108°	7.76
5	C1-C2-C4-C5 -179°; C2-C4-C5-Si6 70°; C4-C5-Si6-C7 -78°; C5-Si6-C7-C8 -48°; Si6-C7-C8-O9 -22°	11.43

### C#CN1CC[C@H]2CN(C(=O)OC)CS[C@H]21

conformer	shape	energy above the lowest (kJ/mol)
1	C7-N8-C9-O10 13°; N8-C9-O11-C12 -179°	0.00
2	C7-N8-C9-O10 -168°; N8-C9-O11-C12 176°	2.56
3	C7-N8-C9-O10 13°; N8-C9-O11-C12 -179°	6.02